Bond strengths (computed, gas phase, 298.15 K, ±0.5 kcal/mol)

**Brc1cccc(C2CC2)c1**

{"bond": "C-Br", "radicals_formed": "bromine atom ([Br]) + [c]1cccc(C2CC2)c1", "bond_dissociation_enthalpy_kcal_per_mol": 82.3}
{"bond": "C-C", "radicals_formed": "Brc1c[c]ccc1 + [CH]1CC1", "bond_dissociation_enthalpy_kcal_per_mol": 113.0}
{"bond": "C-H", "radicals_formed": "Brc1[c]ccc(C2CC2)c1 + hydrogen atom ([H])", "bond_dissociation_enthalpy_kcal_per_mol": 114.5}
{"bond": "C-H", "radicals_formed": "Brc1c[c]cc(C2CC2)c1 + hydrogen atom ([H])", "bond_dissociation_enthalpy_kcal_per_mol": 112.6}
{"bond": "C-H", "radicals_formed": "Brc1cc[c]c(C2CC2)c1 + hydrogen atom ([H])", "bond_dissociation_enthalpy_kcal_per_mol": 112.8}
{"bond": "C-H", "radicals_formed": "Brc1cccc([C]2CC2)c1 + hydrogen atom ([H])", "bond_dissociation_enthalpy_kcal_per_mol": 97.8}
{"bond": "C-H", "radicals_formed": "Brc1cccc(C2[CH]C2)c1 + hydrogen atom ([H])", "bond_dissociation_enthalpy_kcal_per_mol": 108.3}
{"bond": "C-H", "radicals_formed": "Brc1[c]c(C2CC2)ccc1 + hydrogen atom ([H])", "bond_dissociation_enthalpy_kcal_per_mol": 113.4}

**C=C(C=CC(=O)OC)B(O)O**

{"bond": "C-C", "radicals_formed": "C=[C]B(O)O + [CH]=CC(=O)OC", "bond_dissociation_enthalpy_kcal_per_mol": 108.9}
{"bond": "C-C", "radicals_formed": "[CH]=CC(=C)B(O)O + CO[C]=O", "bond_dissociation_enthalpy_kcal_per_mol": 103.8}
{"bond": "C-O", "radicals_formed": "C=C(C=C[C]=O)B(O)O + methoxy radical (C[O])", "bond_dissociation_enthalpy_kcal_per_mol": 99.7}
{"bond": "C-O", "radicals_formed": "C=C(C=CC([O])=O)B(O)O + methyl radical ([CH3])", "bond_dissociation_enthalpy_kcal_per_mol": 87.5}
{"bond": "C-B", "radicals_formed": "C=[C]C=CC(=O)OC + O[B]O", "bond_dissociation_enthalpy_kcal_per_mol": 101.4}
{"bond": "B-O", "radicals_formed": "C=C([B]O)C=CC(=O)OC + hydroxyl radical ([OH])", "bond_dissociation_enthalpy_kcal_per_mol": 149.0}
{"bond": "C-H", "radicals_formed": "[CH]=C(C=CC(=O)OC)B(O)O + hydrogen atom ([H])", "bond_dissociation_enthalpy_kcal_per_mol": 110.4}
{"bond": "C-H", "radicals_formed": "C=C([C]=CC(=O)OC)B(O)O + hydrogen atom ([H])", "bond_dissociation_enthalpy_kcal_per_mol": 99.4}
{"bond": "C-H", "radicals_formed": "C=C(C=[C]C(=O)OC)B(O)O + hydrogen atom ([H])", "bond_dissociation_enthalpy_kcal_per_mol": 109.5}
{"bond": "C-H", "radicals_formed": "[CH2]OC(=O)C=CC(=C)B(O)O + hydrogen atom ([H])", "bond_dissociation_enthalpy_kcal_per_mol": 98.8}
{"bond": "O-H", "radicals_formed": "C=C(C=CC(=O)OC)B([O])O + hydrogen atom ([H])", "bond_dissociation_enthalpy_kcal_per_mol": 114.7}